Dissociation curves (calculated, gas phase, molecules kept rigid in the shapes that they have in contact, zero with the same shapes far apart, ±0.4 kJ/mol):

NC[SiH3] and Cl, N···H

{"distance_angstrom": 1.29, "interaction_energy_kj_per_mol": -16.0}
{"distance_angstrom": 1.49, "interaction_energy_kj_per_mol": -40.7}
{"distance_angstrom": 1.69, "interaction_energy_kj_per_mol": -46.0}
{"distance_angstrom": 1.89, "interaction_energy_kj_per_mol": -43.1}
{"distance_angstrom": 2.09, "interaction_energy_kj_per_mol": -37.4}
{"distance_angstrom": 2.39, "interaction_energy_kj_per_mol": -28.3}
{"distance_angstrom": 2.69, "interaction_energy_kj_per_mol": -20.6}
{"distance_angstrom": 3.19, "interaction_energy_kj_per_mol": -12.1}
{"distance_angstrom": 3.69, "interaction_energy_kj_per_mol": -7.3}
{"distance_angstrom": 4.69, "interaction_energy_kj_per_mol": -3.1}
{"distance_angstrom": 5.69, "interaction_energy_kj_per_mol": -1.5}
{"distance_angstrom": 7.69, "interaction_energy_kj_per_mol": -0.5}

C1CCOC1 and CC(C)(C)C, O···C

{"distance_angstrom": 3.17, "interaction_energy_kj_per_mol": -6.2}
{"distance_angstrom": 3.37, "interaction_energy_kj_per_mol": -11.5}
{"distance_angstrom": 3.57, "interaction_energy_kj_per_mol": -12.7}
{"distance_angstrom": 3.77, "interaction_energy_kj_per_mol": -12.0}
{"distance_angstrom": 3.97, "interaction_energy_kj_per_mol": -10.5}
{"distance_angstrom": 4.27, "interaction_energy_kj_per_mol": -8.1}
{"distance_angstrom": 4.57, "interaction_energy_kj_per_mol": -6.1}
{"distance_angstrom": 5.07, "interaction_energy_kj_per_mol": -3.6}
{"distance_angstrom": 5.57, "interaction_energy_kj_per_mol": -2.2}
{"distance_angstrom": 6.57, "interaction_energy_kj_per_mol": -0.9}
{"distance_angstrom": 7.57, "interaction_energy_kj_per_mol": -0.4}
{"distance_angstrom": 9.57, "interaction_energy_kj_per_mol": -0.1}

C=CCCOC and C=C, C···C

{"distance_angstrom": 3.29, "interaction_energy_kj_per_mol": -5.3}
{"distance_angstrom": 3.49, "interaction_energy_kj_per_mol": -9.5}
{"distance_angstrom": 3.69, "interaction_energy_kj_per_mol": -10.4}
{"distance_angstrom": 3.89, "interaction_energy_kj_per_mol": -9.9}
{"distance_angstrom": 4.09, "interaction_energy_kj_per_mol": -8.9}
{"distance_angstrom": 4.39, "interaction_energy_kj_per_mol": -7.3}
{"distance_angstrom": 4.69, "interaction_energy_kj_per_mol": -5.8}
{"distance_angstrom": 5.19, "interaction_energy_kj_per_mol": -4.0}
{"distance_angstrom": 5.69, "interaction_energy_kj_per_mol": -2.8}
{"distance_angstrom": 6.69, "interaction_energy_kj_per_mol": -1.3}
{"distance_angstrom": 7.69, "interaction_energy_kj_per_mol": -0.6}
{"distance_angstrom": 9.69, "interaction_energy_kj_per_mol": -0.1}

CC/C=C/Br and CCO, Br···C

{"distance_angstrom": 3.93, "interaction_energy_kj_per_mol": -11.8}
{"distance_angstrom": 4.13, "interaction_energy_kj_per_mol": -17.6}
{"distance_angstrom": 4.33, "interaction_energy_kj_per_mol": -19.0}
{"distance_angstrom": 4.53, "interaction_energy_kj_per_mol": -18.1}
{"distance_angstrom": 4.73, "interaction_energy_kj_per_mol": -16.2}
{"distance_angstrom": 5.03, "interaction_energy_kj_per_mol": -12.8}
{"distance_angstrom": 5.33, "interaction_energy_kj_per_mol": -9.7}
{"distance_angstrom": 5.83, "interaction_energy_kj_per_mol": -5.9}
{"distance_angstrom": 6.33, "interaction_energy_kj_per_mol": -3.6}
{"distance_angstrom": 7.33, "interaction_energy_kj_per_mol": -1.4}
{"distance_angstrom": 8.33, "interaction_energy_kj_per_mol": -0.7}
{"distance_angstrom": 10.33, "interaction_energy_kj_per_mol": -0.2}

N[C@@H](O)CBr and CCO, N···H

{"distance_angstrom": 1.56, "interaction_energy_kj_per_mol": -15.7}
{"distance_angstrom": 1.76, "interaction_energy_kj_per_mol": -38.6}
{"distance_angstrom": 1.96, "interaction_energy_kj_per_mol": -43.7}
{"distance_angstrom": 2.16, "interaction_energy_kj_per_mol": -40.9}
{"distance_angstrom": 2.36, "interaction_energy_kj_per_mol": -35.0}
{"distance_angstrom": 2.66, "interaction_energy_kj_per_mol": -25.5}
{"distance_angstrom": 2.96, "interaction_energy_kj_per_mol": -17.6}
{"distance_angstrom": 3.46, "interaction_energy_kj_per_mol": -9.0}
{"distance_angstrom": 3.96, "interaction_energy_kj_per_mol": -4.6}
{"distance_angstrom": 4.96, "interaction_energy_kj_per_mol": -1.3}
{"distance_angstrom": 5.96, "interaction_energy_kj_per_mol": -0.3}
{"distance_angstrom": 7.96, "interaction_energy_kj_per_mol": 0.0}

N=CCC1CC1 and c1ccoc1, N···C

{"distance_angstrom": 2.95, "interaction_energy_kj_per_mol": -5.6}
{"distance_angstrom": 3.15, "interaction_energy_kj_per_mol": -14.3}
{"distance_angstrom": 3.35, "interaction_energy_kj_per_mol": -16.3}
{"distance_angstrom": 3.55, "interaction_energy_kj_per_mol": -15.2}
{"distance_angstrom": 3.75, "interaction_energy_kj_per_mol": -13.2}
{"distance_angstrom": 4.05, "interaction_energy_kj_per_mol": -10.0}
{"distance_angstrom": 4.35, "interaction_energy_kj_per_mol": -7.4}
{"distance_angstrom": 4.85, "interaction_energy_kj_per_mol": -4.5}
{"distance_angstrom": 5.35, "interaction_energy_kj_per_mol": -2.8}
{"distance_angstrom": 6.35, "interaction_energy_kj_per_mol": -1.2}
{"distance_angstrom": 7.35, "interaction_energy_kj_per_mol": -0.6}
{"distance_angstrom": 9.35, "interaction_energy_kj_per_mol": -0.2}